## Calculated binding of pairs of molecules (isolated molecules, best geometry found, against the relaxed molecules far apart, ±0.4 kJ/mol)

pair                         binding energy (kJ/mol)
O=C=CC1CC1 with FC(F)F       12.8
[C-]#[N+]CN(C)C with CS      15.4
C[C@@H](C[SiH3])N=O with Br  17.3
Brc1ccno1 with CNC           17.5
CP(C)[C@@H]1C=N1 with COC=O  18.1
N[C@@H](O)CO with CBr        18.7
FC(F)CCS with CC#N           21.9
N/C=C/F with c1ccncc1        28.1
CC#CCBr with CC(N)=O         29.2
C=C(C)C(N)=O with COC        32.7
C=C[C@@H]1CO1 with CC(=O)O   34.0
C/N=C/CCCl with c1cc[nH]c1   34.2